Bonds broken and formed (calculated, isolated molecules, 298.15 K, bond dissociation enthalpies in kcal/mol, ±0.5 kcal/mol):

CSCC(=O)C=CCS + OO (hydrogen peroxide) -> CSCC(=O)O + OC=CCS
Broken: C-C in CSCC(=O)C=CCS 97.4, O-O in OO (hydrogen peroxide) 50.1
Formed: C-O in CSCC(=O)O 108.4, C-O in OC=CCS 110.4
ΔH = 147.5 - 218.8 = -71.3 kcal/mol